Electron affinities of radicals, calculated (gas phase, 298.15 K, ±0.5 kcal/mol)

radical	anion	electron affinity (kcal/mol)
CC(C)(C[S])S(C)(=O)=O	CC(C)(C[S-])S(C)(=O)=O	60.7
[CH2]S(=O)(=O)C(C)(C)CS	[CH2-]S(=O)(=O)C(C)(C)CS	57.7
[O]c1csc(C=O)n1	O=Cc1nc([O-])cs1	64.2
COC(=O)[CH]C(=O)OCCO	COC(=O)[CH-]C(=O)OCCO	69.8
COC(=O)CC(=O)OCC[O]	COC(=O)CC(=O)OCC[O-]	51.7
[NH]CCC=CC(=O)CC=O	[NH-]CCC=CC(=O)CC=O	32.3
NCCC=CC(=O)[CH]C=O	NCCC=CC(=O)[CH-]C=O	68.8
[NH]CC1CCC(N)C1	[NH-]CC1CCC(N)C1	20.3
[NH]C1CCC(CN)C1	[NH-]C1CCC(CN)C1	22.0
[CH2]C(=O)SCC(=O)O	[CH2-]C(=O)SCC(=O)O	71.7
CC(=O)S[CH]C(=O)O	CC(=O)S[CH-]C(=O)O	50.2
CC(=O)SCC([O])=O	CC(=O)SCC(=O)[O-]	87.5
N#CC([O])(CC1CCC1)c1ccccc1	N#CC([O-])(CC1CCC1)c1ccccc1	72.3
C[C]1CC(C(C)C)CCC1=O	C[C-]1CC(C(C)C)CCC1=O	34.9
CC1CC(C(C)C)C[CH]C1=O	CC1CC(C(C)C)C[CH-]C1=O	37.4